Reaction energies (calculated, gas phase, 298.15 K, ±3 kJ/mol):

{"reaction": "CCC(CC(=O)O)C(O)C#N → CCC(C=O)CC(=O)O + hydrogen cyanide, C#N", "heat_of_reaction_kj_per_mol": 56, "gibbs_energy_of_reaction_kj_per_mol": 6}
{"reaction": "CC(Cl)C(C=O)CC(=O)O + hydrogen chloride, Cl → CCC(C=O)CC(=O)O + chlorine, ClCl", "heat_of_reaction_kj_per_mol": 127, "gibbs_energy_of_reaction_kj_per_mol": 123}
{"reaction": "CCC(C=O)CC(=O)NC + water, O → CCC(C=O)CC(=O)O + methylamine, CN", "heat_of_reaction_kj_per_mol": 30, "gibbs_energy_of_reaction_kj_per_mol": 26}
{"reaction": "CCC(CC(=O)O)C(O)O → CCC(C=O)CC(=O)O + water, O", "heat_of_reaction_kj_per_mol": 34, "gibbs_energy_of_reaction_kj_per_mol": -17}
{"reaction": "N#CC(C=O)CCCCl + hydrogen chloride, Cl → CCCC(C#N)C=O + chlorine, ClCl", "heat_of_reaction_kj_per_mol": 119, "gibbs_energy_of_reaction_kj_per_mol": 115}
{"reaction": "CCCC(C#N)C(O)C#N → CCCC(C#N)C=O + hydrogen cyanide, C#N", "heat_of_reaction_kj_per_mol": 56, "gibbs_energy_of_reaction_kj_per_mol": 9}
{"reaction": "CCCC(C#N)C=NO + water, O → CCCC(C#N)C=O + hydroxylamine, NO", "heat_of_reaction_kj_per_mol": 56, "gibbs_energy_of_reaction_kj_per_mol": 49}
{"reaction": "CCCC(C#N)C(=O)O + water, O → CCCC(C#N)C=O + hydrogen peroxide, OO", "heat_of_reaction_kj_per_mol": 365, "gibbs_energy_of_reaction_kj_per_mol": 358}
{"reaction": "CCCC(C=NO)C1CC1 + water, O → CCCC(C=O)C1CC1 + hydroxylamine, NO", "heat_of_reaction_kj_per_mol": 55, "gibbs_energy_of_reaction_kj_per_mol": 48}
{"reaction": "CCCC(C(=O)O)C1CC1 + water, O → CCCC(C=O)C1CC1 + hydrogen peroxide, OO", "heat_of_reaction_kj_per_mol": 372, "gibbs_energy_of_reaction_kj_per_mol": 366}
{"reaction": "CCCC(CO)C1CC1 → CCCC(C=O)C1CC1 + hydrogen, [H][H]", "heat_of_reaction_kj_per_mol": 71, "gibbs_energy_of_reaction_kj_per_mol": 34}
{"reaction": "CCCC(C=NC)C1CC1 + water, O → CCCC(C=O)C1CC1 + methylamine, CN", "heat_of_reaction_kj_per_mol": 19, "gibbs_energy_of_reaction_kj_per_mol": 11}
{"reaction": "CN(C)C(CS)C(O)O → CN(C)C(C=O)CS + water, O", "heat_of_reaction_kj_per_mol": 38, "gibbs_energy_of_reaction_kj_per_mol": -12}
{"reaction": "CN(CCl)C(C=O)CS + hydrogen chloride, Cl → CN(C)C(C=O)CS + chlorine, ClCl", "heat_of_reaction_kj_per_mol": 137, "gibbs_energy_of_reaction_kj_per_mol": 134}
{"reaction": "CN(C)C(Cl)(C=O)CS + hydrogen chloride, Cl → CN(C)C(C=O)CS + chlorine, ClCl", "heat_of_reaction_kj_per_mol": 135, "gibbs_energy_of_reaction_kj_per_mol": 134}
{"reaction": "CN(C)C(CS)C(O)C#N → CN(C)C(C=O)CS + hydrogen cyanide, C#N", "heat_of_reaction_kj_per_mol": 59, "gibbs_energy_of_reaction_kj_per_mol": 11}
{"reaction": "propanal, CCC=O + trimethylamine, CN(C)C → CN(C)CCC=O + methane, C", "heat_of_reaction_kj_per_mol": -14, "gibbs_energy_of_reaction_kj_per_mol": -8}
{"reaction": "CN(C)C(Cl)CC=O + hydrogen chloride, Cl → CN(C)CCC=O + chlorine, ClCl", "heat_of_reaction_kj_per_mol": 145, "gibbs_energy_of_reaction_kj_per_mol": 143}
{"reaction": "formaldehyde, C=O + CCCN(C)C → CN(C)CCC=O + methane, C", "heat_of_reaction_kj_per_mol": -46, "gibbs_energy_of_reaction_kj_per_mol": -41}
{"reaction": "CN(CCl)CCC=O + hydrogen chloride, Cl → CN(C)CCC=O + chlorine, ClCl", "heat_of_reaction_kj_per_mol": 144, "gibbs_energy_of_reaction_kj_per_mol": 141}
{"reaction": "acetaldehyde, CC=O + CCC(=O)OC → COC(=O)C(C)C=O + methane, C", "heat_of_reaction_kj_per_mol": -6, "gibbs_energy_of_reaction_kj_per_mol": 4}
{"reaction": "CC(C=O)C(=O)O + methanol, CO → COC(=O)C(C)C=O + water, O", "heat_of_reaction_kj_per_mol": -22, "gibbs_energy_of_reaction_kj_per_mol": -17}
{"reaction": "COC(=O)C(C)C=NO + water, O → COC(=O)C(C)C=O + hydroxylamine, NO", "heat_of_reaction_kj_per_mol": 55, "gibbs_energy_of_reaction_kj_per_mol": 47}
{"reaction": "COC(=O)C(C=O)CCl + hydrogen chloride, Cl → COC(=O)C(C)C=O + chlorine, ClCl", "heat_of_reaction_kj_per_mol": 110, "gibbs_energy_of_reaction_kj_per_mol": 107}
{"reaction": "COCCC(C)C(O)OC → COCCC(C)C=O + methanol, CO", "heat_of_reaction_kj_per_mol": 46, "gibbs_energy_of_reaction_kj_per_mol": -11}
{"reaction": "COCCC(C)C=NO + water, O → COCCC(C)C=O + hydroxylamine, NO", "heat_of_reaction_kj_per_mol": 53, "gibbs_energy_of_reaction_kj_per_mol": 47}
{"reaction": "COCCC(C)C(=O)O + water, O → COCCC(C)C=O + hydrogen peroxide, OO", "heat_of_reaction_kj_per_mol": 371, "gibbs_energy_of_reaction_kj_per_mol": 365}
{"reaction": "COCCC(C)CO → COCCC(C)C=O + hydrogen, [H][H]", "heat_of_reaction_kj_per_mol": 76, "gibbs_energy_of_reaction_kj_per_mol": 36}
{"reaction": "CCP(C)C + O=CCC=O → CP(C)CC(C=O)C=O + methane, C", "heat_of_reaction_kj_per_mol": -18, "gibbs_energy_of_reaction_kj_per_mol": -6}
{"reaction": "CP(C)CC(C=O)C(O)O → CP(C)CC(C=O)C=O + water, O", "heat_of_reaction_kj_per_mol": 40, "gibbs_energy_of_reaction_kj_per_mol": -8}
{"reaction": "CP(C)CC(C=O)C(=O)O + water, O → CP(C)CC(C=O)C=O + hydrogen peroxide, OO", "heat_of_reaction_kj_per_mol": 370, "gibbs_energy_of_reaction_kj_per_mol": 366}
{"reaction": "CP(C)CC(C=O)CO → CP(C)CC(C=O)C=O + hydrogen, [H][H]", "heat_of_reaction_kj_per_mol": 87, "gibbs_energy_of_reaction_kj_per_mol": 49}